Proton affinities, calculated (isolated molecules, 298.15 K, machine-learned potential, ±1.9 kJ/mol)

**CNc1ccnc(S)c1**

ion formed: atom, proton affinity (kJ/mol)
- CNc1cc[nH+]c(S)c1: N, 979.8
- C[NH2+]c1ccnc(S)c1: N, 869.2
- CNc1ccnc([SH2+])c1: S, 813.8

**CNc1ccncc1**

- CNc1cc[nH+]cc1: N, 996.5
- C[NH2+]c1ccncc1: N, 870.6

**CNc1ccncn1**

- CNc1cc[nH+]cn1: N, 964.7
- CNc1ccnc[nH+]1: N, 929.2
- C[NH2+]c1ccncn1: N, 857.0